Conformers, calculated (isolated molecules, atoms numbered as in the SMILES, hydrogens last, machine-learned potential, ±0.4 kJ/mol):

**C[C@H](C(=O)O)c1cccc(Cl)c1**

| conformer | shape | relative energy (kJ/mol) |
| --- | --- | --- |
| 1 | C1-C2-C3-O4 -29°; C2-C3-O5-H17 176°; C1-C2-C6-C7 64° | 0.0 |
| 2 | C1-C2-C3-O4 -28°; C2-C3-O5-H17 177°; C1-C2-C6-C7 -118° | 0.3 |
| 3 | C1-C2-C3-O4 134°; C2-C3-O5-H17 -178°; C1-C2-C6-C7 -123° | 4.5 |
| 4 | C1-C2-C3-O4 135°; C2-C3-O5-H17 -178°; C1-C2-C6-C7 58° | 5.1 |

**CC(=O)NCC(=S)[Si](C)(C)C**

| conformer | shape | relative energy (kJ/mol) |
| --- | --- | --- |
| 1 | C1-C2-N4-C5 176°; C2-N4-C5-C6 -173°; N4-C5-C6-S7 0°; C5-C6-Si8-C9 100° | 0.0 |
| 2 | C1-C2-N4-C5 -180°; C2-N4-C5-C6 -179°; N4-C5-C6-S7 1°; C5-C6-Si8-C9 -27° | 0.0 |
| 3 | C1-C2-N4-C5 -178°; C2-N4-C5-C6 105°; N4-C5-C6-S7 105°; C5-C6-Si8-C9 -46° | 6.8 |
| 4 | C1-C2-N4-C5 173°; C2-N4-C5-C6 -66°; N4-C5-C6-S7 -59°; C5-C6-Si8-C9 126° | 6.9 |

**CP(C)C[C@](O)(C#N)B(O)O**

| conformer | shape | relative energy (kJ/mol) |
| --- | --- | --- |
| 1 | C1-P2-C4-C5 97°; P2-C4-C5-O6 57°; C4-C5-O6-H20 -49°; C4-C5-B9-O10 -118°; C5-B9-O10-H21 -3°; hydrogen bond O10-H···O6 2.12 Å | 0.0 |
| 2 | C1-P2-C4-C5 91°; P2-C4-C5-O6 -50°; C4-C5-O6-H20 -67°; C4-C5-B9-O10 -55°; C5-B9-O10-H21 4° | 21.4 |
| 3 | C1-P2-C4-C5 94°; P2-C4-C5-O6 -64°; C4-C5-O6-H20 149°; C4-C5-B9-O10 46°; C5-B9-O10-H21 178°; hydrogen bond O6-H···O11 2.18 Å | 22.2 |

**C#CC[C@H]1C=C1COC**

| conformer | shape | relative energy (kJ/mol) |
| --- | --- | --- |
| 1 | C2-C3-C4-C5 -146°; C5-C6-C7-O8 3°; C6-C7-O8-C9 72° | 0.0 |
| 2 | C2-C3-C4-C5 -147°; C5-C6-C7-O8 -2°; C6-C7-O8-C9 -71° | 0.0 |
| 3 | C2-C3-C4-C5 -147°; C5-C6-C7-O8 -1°; C6-C7-O8-C9 179° | 0.6 |
| 4 | C2-C3-C4-C5 87°; C5-C6-C7-O8 4°; C6-C7-O8-C9 71° | 1.9 |
| 5 | C2-C3-C4-C5 86°; C5-C6-C7-O8 -139°; C6-C7-O8-C9 65° | 2.3 |

**c1ccc2nc(CN[C@H]3CCCNC3)nnc2c1**

| conformer | shape | relative energy (kJ/mol) |
| --- | --- | --- |
| 1 | N5-C6-C7-N8 -123°; C6-C7-N8-C9 53°; C7-N8-C9-C10 59°; N8 on C9 axial | 0.0 |
| 2 | N5-C6-C7-N8 -116°; C6-C7-N8-C9 53°; C7-N8-C9-C10 65°; N8 on C9 equatorial | 0.7 |
| 3 | N5-C6-C7-N8 -143°; C6-C7-N8-C9 79°; C7-N8-C9-C10 174°; N8 on C9 axial | 3.5 |
| 4 | N5-C6-C7-N8 129°; C6-C7-N8-C9 167°; C7-N8-C9-C10 65°; N8 on C9 axial | 3.8 |
| 5 | N5-C6-C7-N8 -21°; C6-C7-N8-C9 161°; C7-N8-C9-C10 68°; N8 on C9 equatorial | 3.8 |

**CC(C)(C)[C@H]1CCSN1**

| conformer | shape | relative energy (kJ/mol) |
| --- | --- | --- |
| 1 | C1-C2-C5-C6 -67° | 0.0 |
| 2 | C1-C2-C5-C6 -179° | 16.8 |